Isomers of C7H13N4O3PS, computed (gas phase, 298.15 K, from a machine-learned potential, ±1.1 kJ/mol)

isomer,ΔH relative to the lowest isomer listed (kJ/mol)
C[C@H](Sc1nnno1)/C(=N\OCO)P(C)C,0.0
C[C@H](Sc1nnno1)/C(=N/OCO)P(C)C,3.7